## Computed bond dissociation enthalpies of CP(C)CC(=N)OCC(F)(F)F (gas phase, 298.15 K, ±2 kJ/mol)

bond	radicals formed	bond dissociation enthalpy (kJ/mol)
C-P	C[P]C + [CH2]C(=N)OCC(F)(F)F	286.5
C-P	methyl radical ([CH3]) + C[P]CC(=N)OCC(F)(F)F	316.1
C-O	CP(C)CC(=N)[O] + [CH2]C(F)(F)F	331.3
C-H	CP(C)[CH]C(=N)OCC(F)(F)F + hydrogen atom ([H])	385.0
C-C	[CH2]P(C)C + N=[C]OCC(F)(F)F	387.2
C-C	[CH2]OC(=N)CP(C)C + F[C](F)F	406.9
C-H	[CH2]P(C)CC(=N)OCC(F)(F)F + hydrogen atom ([H])	409.4
C-O	CP(C)C[C]=N + [O]CC(F)(F)F	414.4
C-H	CP(C)CC(=N)O[CH]C(F)(F)F + hydrogen atom ([H])	415.5
N-H	CP(C)CC(=[N])OCC(F)(F)F + hydrogen atom ([H])	416.2
C-F	CP(C)CC(=N)OC[C](F)F + fluorine atom ([F])	533.6